## Calculated proton affinities (isolated molecules, 298.15 K, from a machine-learned potential, ±2 kJ/mol)

### O=CC1C=CC([N+](=O)[O-])C=C1

| ion formed | atom | proton affinity (kJ/mol) |
| --- | --- | --- |
| O=[N+]([O-])C1C=CC(C=[OH+])C=C1 | O | 833 |

### OC1C=CC(CF)C=C1

| ion formed | atom | proton affinity (kJ/mol) |
| --- | --- | --- |
| [OH2+]C1C=CC(CF)C=C1 | O | 844 |

### OCC1C=CC(F)C=C1

| ion formed | atom | proton affinity (kJ/mol) |
| --- | --- | --- |
| [OH2+]CC1C=CC(F)C=C1 | O | 818 |

### SC1C=CC(c2cccs2)C=C1

| ion formed | atom | proton affinity (kJ/mol) |
| --- | --- | --- |
| [SH2+]C1C=CC(c2cccs2)C=C1 | S | 825 |

### C1=CC(C2CCC2)C=CN1

| ion formed | atom | proton affinity (kJ/mol) |
| --- | --- | --- |
| C1=CC(C2CCC2)C=C[NH2+]1 | N | 882 |

### C1=CC(C2CO2)C=CN1

| ion formed | atom | proton affinity (kJ/mol) |
| --- | --- | --- |
| C1=CC(C2CO2)C=C[NH2+]1 | N | 886 |
| C1=CC(C2C[OH+]2)C=CN1 | O | 859 |